Distorted molecules, calculated positions (pm) and forces (nN, ±0.014). Atoms in the order of the SMILES, hydrogens last

Cl/C(=C\c1ccncc1)C1CC1:

Energy above the relaxed shape: 1185 zJ

atom x y z Fx Fy Fz
Cl1 26.9 -212.6 137.1 0.111 2.304 -1.809
C2 87.9 -70.0 42.4 7.138 -0.332 3.558
C3 22.5 28.2 -25.9 2.434 -7.090 1.950
C4 -110.6 -16.3 -55.3 -8.824 6.665 -8.076
C5 -231.7 -41.4 21.7 12.409 1.229 0.278
C6 -354.2 -29.3 -31.6 -3.329 -5.936 6.243
N7 -374.3 -16.0 -154.7 -4.927 5.214 -3.721
C8 -285.7 63.9 -222.0 -1.106 -4.615 -2.979
C9 -157.5 44.3 -208.6 5.584 -2.772 11.318
C10 251.9 -58.1 83.7 -9.055 -0.747 -7.125
C11 318.6 92.9 72.0 -13.083 -0.105 4.279
C12 267.4 17.2 194.8 8.260 5.771 13.091
H13 102.1 78.1 -84.0 -2.293 0.808 -0.114
H14 -199.9 -78.3 116.9 -1.748 0.205 1.580
H15 -429.2 -73.0 45.7 0.453 1.218 -3.125
H16 -307.2 88.9 -321.0 -2.364 1.567 -2.163
H17 -75.2 78.1 -261.8 1.520 1.276 -2.062
H18 312.1 -143.9 63.3 0.239 -0.417 -0.272
H19 248.1 166.7 29.1 0.747 -0.949 0.558
H20 390.8 71.7 14.6 10.318 -1.451 -4.882
H21 194.6 71.0 278.7 2.432 -2.684 -4.712
H22 372.5 -12.7 256.9 -4.917 0.842 -1.810

Bond to hydrogen, length, relaxed length, force on H away from its neighbour:
C3–H13 110.5 108.4 -1.227
C5–H14 106.9 107.7 0.816
C6–H15 116.2 108.2 -2.829
C8–H16 104.3 108.3 2.915
C9–H17 103.7 108.1 2.681
C10–H18 106.8 108.1 0.522
C11–H19 110.7 107.9 -1.325
C11–H20 94.6 108.0 11.157
C12–H21 123.4 108.0 -5.808
C12–H22 125.7 107.9 -5.206

CC(C)(C)/C(=C/F)C1CC1:

Energy above the relaxed shape: 651 zJ

atom x y z Fx Fy Fz
C1 -117.3 -120.5 124.2 2.322 -2.439 -10.369
C2 -35.6 1.2 106.6 1.684 1.322 -3.357
C3 -75.0 103.0 210.0 -9.543 -7.314 -1.420
C4 104.9 -21.7 135.5 -2.260 -16.496 2.833
C5 -36.2 45.7 -50.7 -1.544 -0.899 9.149
C6 -93.0 161.6 -58.8 0.515 1.599 -1.922
F7 -103.6 209.1 -181.5 -1.394 2.829 -2.381
C8 6.3 -42.6 -152.1 2.268 -1.435 -3.142
C9 156.1 -64.6 -180.3 -9.135 -8.899 -8.912
C10 59.9 4.4 -283.6 3.026 2.758 2.315
H11 -106.6 -165.2 211.3 -0.204 -2.764 6.969
H12 -212.0 -118.8 76.9 -2.424 1.111 0.862
H13 -75.7 -201.5 49.5 -0.195 1.867 2.107
H14 -185.6 112.4 187.9 1.685 2.451 0.387
H15 -87.3 45.5 301.4 1.564 0.605 0.733
H16 -9.8 176.1 205.9 3.864 6.774 0.757
H17 177.1 35.5 147.3 8.894 11.435 0.245
H18 121.0 -68.7 245.2 -1.514 0.626 -2.983
H19 158.3 -103.3 73.1 -2.097 1.433 1.031
H20 -118.6 231.2 18.2 -0.464 0.077 0.186
H21 -54.8 -126.3 -169.8 -1.003 -1.828 0.525
H22 213.3 -9.0 -129.7 7.322 6.424 5.598
H23 188.2 -168.7 -216.1 -0.566 2.769 1.802
H24 82.3 114.9 -288.5 -0.984 -2.450 -0.827
H25 31.6 -52.6 -370.5 0.176 0.447 -0.185

Bond to hydrogen, length, relaxed length, force on H away from its neighbour:
C1–H11 98.5 109.2 7.396
C1–H12 105.9 108.9 1.801
C1–H13 117.8 108.8 -2.689
C3–H14 113.2 109.0 -1.519
C3–H15 108.7 108.9 0.119
C3–H16 98.0 109.1 7.589
C4–H17 92.9 109.0 13.989
C4–H18 120.4 109.0 -3.164
C4–H19 115.8 108.8 -2.533
C6–H20 106.9 107.7 0.295
C8–H21 105.1 108.2 1.950
C9–H22 94.5 107.9 11.213
C9–H23 114.7 108.0 -3.235
C10–H24 112.9 107.7 -2.558
C10–H25 107.7 107.9 -0.134